Enthalpies of homolysis (computed, gas phase, 298.15 K, some bonds left out, ±1.9 kJ/mol)

O=C(O)CCO:

{"bond": "C-O", "radicals_formed": "O=[C]CCO + [OH]", "enthalpy_of_homolysis_kj_per_mol": 462}
{"bond": "C-C", "radicals_formed": "O=[C]O + [CH2]CO", "enthalpy_of_homolysis_kj_per_mol": 399}
{"bond": "C-C", "radicals_formed": "[CH2]C(=O)O + [CH2]O", "enthalpy_of_homolysis_kj_per_mol": 357}
{"bond": "C-O", "radicals_formed": "[CH2]CC(=O)O + [OH]", "enthalpy_of_homolysis_kj_per_mol": 403}
{"bond": "O-H", "radicals_formed": "[O]C(=O)CCO + [H]", "enthalpy_of_homolysis_kj_per_mol": 466}
{"bond": "C-H", "radicals_formed": "O=C(O)[CH]CO + [H]", "enthalpy_of_homolysis_kj_per_mol": 403}
{"bond": "C-H", "radicals_formed": "O=C(O)C[CH]O + [H]", "enthalpy_of_homolysis_kj_per_mol": 398}
{"bond": "O-H", "radicals_formed": "[O]CCC(=O)O + [H]", "enthalpy_of_homolysis_kj_per_mol": 451}

Fc1ccc(S)cc1:

{"bond": "C-F", "radicals_formed": "[F] + Sc1cc[c]cc1", "enthalpy_of_homolysis_kj_per_mol": 529}
{"bond": "C-S", "radicals_formed": "Fc1cc[c]cc1 + [SH]", "enthalpy_of_homolysis_kj_per_mol": 367}
{"bond": "C-H", "radicals_formed": "Fc1[c]cc(S)cc1 + [H]", "enthalpy_of_homolysis_kj_per_mol": 482}
{"bond": "C-H", "radicals_formed": "Fc1c[c]c(S)cc1 + [H]", "enthalpy_of_homolysis_kj_per_mol": 473}
{"bond": "S-H", "radicals_formed": "Fc1ccc([S])cc1 + [H]", "enthalpy_of_homolysis_kj_per_mol": 332}

NCCCCCCS:

{"bond": "C-N", "radicals_formed": "[NH2] + [CH2]CCCCCS", "enthalpy_of_homolysis_kj_per_mol": 357}
{"bond": "C-C", "radicals_formed": "[CH2]N + [CH2]CCCCS", "enthalpy_of_homolysis_kj_per_mol": 342}
{"bond": "C-C", "radicals_formed": "[CH2]CN + [CH2]CCCS", "enthalpy_of_homolysis_kj_per_mol": 372}
{"bond": "C-C", "radicals_formed": "[CH2]CCN + [CH2]CCS", "enthalpy_of_homolysis_kj_per_mol": 370}
{"bond": "C-C", "radicals_formed": "[CH2]CCCN + [CH2]CS", "enthalpy_of_homolysis_kj_per_mol": 369}
{"bond": "C-C", "radicals_formed": "[CH2]CCCCN + [CH2]S", "enthalpy_of_homolysis_kj_per_mol": 348}
{"bond": "C-S", "radicals_formed": "[CH2]CCCCCN + [SH]", "enthalpy_of_homolysis_kj_per_mol": 314}
{"bond": "N-H", "radicals_formed": "[NH]CCCCCCS + [H]", "enthalpy_of_homolysis_kj_per_mol": 417}
{"bond": "C-H", "radicals_formed": "N[CH]CCCCCS + [H]", "enthalpy_of_homolysis_kj_per_mol": 388}
{"bond": "C-H", "radicals_formed": "NC[CH]CCCCS + [H]", "enthalpy_of_homolysis_kj_per_mol": 415}
{"bond": "C-H", "radicals_formed": "NCC[CH]CCCS + [H]", "enthalpy_of_homolysis_kj_per_mol": 414}
{"bond": "C-H", "radicals_formed": "NCCC[CH]CCS + [H]", "enthalpy_of_homolysis_kj_per_mol": 415}
{"bond": "C-H", "radicals_formed": "NCCCC[CH]CS + [H]", "enthalpy_of_homolysis_kj_per_mol": 408}
{"bond": "C-H", "radicals_formed": "NCCCCC[CH]S + [H]", "enthalpy_of_homolysis_kj_per_mol": 395}
{"bond": "S-H", "radicals_formed": "NCCCCCC[S] + [H]", "enthalpy_of_homolysis_kj_per_mol": 363}

C#CCC=CC=CC#N:

{"bond": "C-C", "radicals_formed": "[C]#C + [CH2]C=CC=CC#N", "enthalpy_of_homolysis_kj_per_mol": 433}
{"bond": "C-C", "radicals_formed": "C#C[CH2] + [CH]=CC=CC#N", "enthalpy_of_homolysis_kj_per_mol": 381}
{"bond": "C-C", "radicals_formed": "[CH]=CCC#C + [CH]=CC#N", "enthalpy_of_homolysis_kj_per_mol": 508}
{"bond": "C-C", "radicals_formed": "[CH]=CC=CCC#C + [C]#N", "enthalpy_of_homolysis_kj_per_mol": 561}
{"bond": "C-H", "radicals_formed": "[C]#CCC=CC=CC#N + [H]", "enthalpy_of_homolysis_kj_per_mol": 560}
{"bond": "C-H", "radicals_formed": "C#C[CH]C=CC=CC#N + [H]", "enthalpy_of_homolysis_kj_per_mol": 311}
{"bond": "C-H", "radicals_formed": "C#CC[C]=CC=CC#N + [H]", "enthalpy_of_homolysis_kj_per_mol": 461}
{"bond": "C-H", "radicals_formed": "C#CCC=[C]C=CC#N + [H]", "enthalpy_of_homolysis_kj_per_mol": 423}
{"bond": "C-H", "radicals_formed": "C#CCC=C[C]=CC#N + [H]", "enthalpy_of_homolysis_kj_per_mol": 440}
{"bond": "C-H", "radicals_formed": "C#CCC=CC=[C]C#N + [H]", "enthalpy_of_homolysis_kj_per_mol": 451}

COCCO[N+](=O)[O-]:

{"bond": "C-O", "radicals_formed": "[CH3] + [O]CCO[N+](=O)[O-]", "enthalpy_of_homolysis_kj_per_mol": 355}
{"bond": "C-O", "radicals_formed": "C[O] + [CH2]CO[N+](=O)[O-]", "enthalpy_of_homolysis_kj_per_mol": 357}
{"bond": "C-C", "radicals_formed": "[CH2]OC + [CH2]O[N+](=O)[O-]", "enthalpy_of_homolysis_kj_per_mol": 360}
{"bond": "C-O", "radicals_formed": "[CH2]COC + [O][N+](=O)[O-]", "enthalpy_of_homolysis_kj_per_mol": 346}
{"bond": "C-H", "radicals_formed": "[CH2]OCCO[N+](=O)[O-] + [H]", "enthalpy_of_homolysis_kj_per_mol": 405}
{"bond": "C-H", "radicals_formed": "CO[CH]CO[N+](=O)[O-] + [H]", "enthalpy_of_homolysis_kj_per_mol": 389}
{"bond": "N-O", "radicals_formed": "COCC[O] + O=[N+][O-]", "enthalpy_of_homolysis_kj_per_mol": 171}

N#CCC(=O)F:

{"bond": "C-C", "radicals_formed": "[C]#N + [CH2]C(=O)F", "enthalpy_of_homolysis_kj_per_mol": 459}
{"bond": "C-C", "radicals_formed": "[CH2]C#N + O=[C]F", "enthalpy_of_homolysis_kj_per_mol": 346}
{"bond": "C-F", "radicals_formed": "N#CC[C]=O + [F]", "enthalpy_of_homolysis_kj_per_mol": 500}
{"bond": "C-H", "radicals_formed": "N#C[CH]C(=O)F + [H]", "enthalpy_of_homolysis_kj_per_mol": 378}

CC1CCCN1:

{"bond": "C-C", "radicals_formed": "[CH3] + [CH]1CCCN1", "enthalpy_of_homolysis_kj_per_mol": 344}
{"bond": "C-H", "radicals_formed": "[CH2]C1CCCN1 + [H]", "enthalpy_of_homolysis_kj_per_mol": 426}
{"bond": "C-H", "radicals_formed": "C[C]1CCCN1 + [H]", "enthalpy_of_homolysis_kj_per_mol": 377}
{"bond": "C-H", "radicals_formed": "CC1[CH]CCN1 + [H]", "enthalpy_of_homolysis_kj_per_mol": 409}
{"bond": "C-H", "radicals_formed": "CC1C[CH]CN1 + [H]", "enthalpy_of_homolysis_kj_per_mol": 408}
{"bond": "C-H", "radicals_formed": "CC1CC[CH]N1 + [H]", "enthalpy_of_homolysis_kj_per_mol": 379}
{"bond": "N-H", "radicals_formed": "CC1CCC[N]1 + [H]", "enthalpy_of_homolysis_kj_per_mol": 385}

C=C(C)C1NC1OC:

{"bond": "C-C", "radicals_formed": "C=[C]C1NC1OC + [CH3]", "enthalpy_of_homolysis_kj_per_mol": 419}
{"bond": "C-C", "radicals_formed": "C=[C]C + COC1[CH]N1", "enthalpy_of_homolysis_kj_per_mol": 440}
{"bond": "C-O", "radicals_formed": "C=C(C)C1[CH]N1 + C[O]", "enthalpy_of_homolysis_kj_per_mol": 396}
{"bond": "C-H", "radicals_formed": "[CH]=C(C)C1NC1OC + [H]", "enthalpy_of_homolysis_kj_per_mol": 472}
{"bond": "C-H", "radicals_formed": "[CH2]C(=C)C1NC1OC + [H]", "enthalpy_of_homolysis_kj_per_mol": 370}
{"bond": "C-H", "radicals_formed": "C=C(C)[C]1NC1OC + [H]", "enthalpy_of_homolysis_kj_per_mol": 396}
{"bond": "N-H", "radicals_formed": "C=C(C)C1[N]C1OC + [H]", "enthalpy_of_homolysis_kj_per_mol": 406}
{"bond": "C-H", "radicals_formed": "C=C(C)C1N[C]1OC + [H]", "enthalpy_of_homolysis_kj_per_mol": 427}
{"bond": "C-H", "radicals_formed": "[CH2]OC1NC1C(=C)C + [H]", "enthalpy_of_homolysis_kj_per_mol": 407}